Reaction thermochemistry (calculated, isolated molecules, 298.15 K, ±3 kJ/mol)

reaction: type | heat of reaction (kJ/mol) | ΔG (kJ/mol)
Nc1ccc(-c2ccc(-c3cccs3)cc2)cc1 + O[N+](=O)[O-] (nitric acid) ⇌ Nc1ccc(-c2ccc(-c3cccs3)c([N+](=O)[O-])c2)cc1 + O (water): nitration of the aromatic ring with nitric acid | -107 | -101
Nc1ccc(-c2ccc(-c3cccs3)cc2)cc1 + ClCl (chlorine) ⇌ Nc1ccc(-c2ccc(-c3sccc3Cl)cc2)cc1 + Cl (hydrogen chloride): chlorination of the aromatic ring | -114 | -111
Nc1ccc(-c2ccc(-c3cccs3)cc2)cc1 + O[N+](=O)[O-] (nitric acid) ⇌ Nc1ccc(-c2ccc(-c3cc([N+](=O)[O-])cs3)cc2)cc1 + O (water): nitration of the aromatic ring with nitric acid | -123 | -116
Nc1ccc(-c2ccc(-c3cccs3)cc2)cc1 + ClCl (chlorine) ⇌ Nc1ccc(-c2ccc(-c3ccc(Cl)s3)cc2)cc1 + Cl (hydrogen chloride): chlorination of the aromatic ring | -107 | -104
Nc1ccc(-c2ccc(OC(F)(F)F)cc2)cc1 + O[N+](=O)[O-] (nitric acid) ⇌ Nc1ccc(-c2ccc(OC(F)(F)F)cc2)c([N+](=O)[O-])c1 + O (water): nitration of the aromatic ring with nitric acid | -107 | -100
Nc1ccc(-c2ccc(OC(F)(F)F)cc2)cc1 + ClCl (chlorine) ⇌ Nc1ccc(-c2ccc(OC(F)(F)F)cc2)c(Cl)c1 + Cl (hydrogen chloride): chlorination of the aromatic ring | -116 | -113
Nc1ccc(-c2ccc(OC(F)(F)F)cc2)cc1 + ClCl (chlorine) ⇌ Nc1ccc(-c2ccc(OC(F)(F)F)cc2Cl)cc1 + Cl (hydrogen chloride): chlorination of the aromatic ring | -113 | -110
Nc1ccc(-c2ccc(OC(F)(F)F)cc2)cc1 + O[N+](=O)[O-] (nitric acid) ⇌ Nc1ccc(-c2ccc(OC(F)(F)F)cc2[N+](=O)[O-])cc1 + O (water): nitration of the aromatic ring with nitric acid | -103 | -97
Nc1ccc(S)cc1 + O[N+](=O)[O-] (nitric acid) ⇌ Nc1ccc(S)c([N+](=O)[O-])c1 + O (water): nitration of the aromatic ring with nitric acid | -115 | -107
Nc1ccc(S)cc1 + ClCl (chlorine) ⇌ Nc1ccc(S)c(Cl)c1 + Cl (hydrogen chloride): chlorination of the aromatic ring | -122 | -120
Nc1ccc(S)cc1 + ClCl (chlorine) ⇌ Nc1ccc(S)cc1Cl + Cl (hydrogen chloride): chlorination of the aromatic ring | -126 | -124
O=C(O)Cc1ccc(CC(=O)O)cc1 + CO (methanol) ⇌ COC(=O)Cc1ccc(CC(=O)O)cc1 + O (water): esterification with methanol | -22 | -16
O=C(O)Cc1ccc(CC(=O)O)cc1 + C (methane) ⇌ CCc1ccc(CC(=O)O)cc1 + O=CO (formic acid): exchange of groups with methane | 35 | 25
O=C(O)Cc1ccc(CC(=O)O)cc1 + ClCl (chlorine) ⇌ O=C(O)Cc1ccc(C(Cl)C(=O)O)cc1 + Cl (hydrogen chloride): chlorination of a saturated carbon | -104 | -101
O=C(O)Cc1ccc(CC(=O)O)cc1 ⇌ Cc1ccc(CC(=O)O)cc1 + O=C=O (carbon dioxide): loss of carbon dioxide | -35 | -82
O=C(O)Cc1ccc(CC(=O)O)cc1 + CN (methylamine) ⇌ CNC(=O)Cc1ccc(CC(=O)O)cc1 + O (water): condensation of the acid with methylamine | -34 | -30
O=C(O)Cc1ccc(CC(=O)O)cc1 + C (methane) ⇌ CC(=O)O (acetic acid) + Cc1ccc(CC(=O)O)cc1: exchange of groups with methane | 3 | -11
O=C(O)Cc1ccc(CC(=O)O)cc1 + ClCl (chlorine) ⇌ O=C(O)Cc1ccc(CC(=O)O)c(Cl)c1 + Cl (hydrogen chloride): chlorination of the aromatic ring | -125 | -121
O=C(O)Cc1ccc(CC(=O)O)cc1 + O[N+](=O)[O-] (nitric acid) ⇌ O=C(O)Cc1ccc(CC(=O)O)c([N+](=O)[O-])c1 + O (water): nitration of the aromatic ring with nitric acid | -121 | -112
O=C(O)Cc1ccc(Cl)cc1 + ClCl (chlorine) ⇌ O=C(O)Cc1ccc(Cl)c(Cl)c1 + Cl (hydrogen chloride): chlorination of the aromatic ring | -113 | -110
O=C(O)Cc1ccc(Cl)cc1 + CN (methylamine) ⇌ CNC(=O)Cc1ccc(Cl)cc1 + O (water): condensation of the acid with methylamine | -33 | -31
O=C(O)Cc1ccc(Cl)cc1 ⇌ Cc1ccc(Cl)cc1 + O=C=O (carbon dioxide): loss of carbon dioxide | -35 | -82
O=C(O)Cc1ccc(Cl)cc1 + O[N+](=O)[O-] (nitric acid) ⇌ O=C(O)Cc1ccc(Cl)cc1[N+](=O)[O-] + O (water): nitration of the aromatic ring with nitric acid | -117 | -108
O=C(O)Cc1ccc(Cl)cc1 + ClCl (chlorine) ⇌ O=C(O)C(Cl)c1ccc(Cl)cc1 + Cl (hydrogen chloride): chlorination of a saturated carbon | -104 | -101
O=C(O)Cc1ccc(Cl)cc1 + ClCl (chlorine) ⇌ O=C(O)Cc1ccc(Cl)cc1Cl + Cl (hydrogen chloride): chlorination of the aromatic ring | -123 | -119
O=C(O)Cc1ccc(Cl)cc1 + C (methane) ⇌ CC(=O)O (acetic acid) + Cc1ccc(Cl)cc1: exchange of groups with methane | 3 | -10
O=C(O)Cc1ccc(Cl)cc1 + CO (methanol) ⇌ COC(=O)Cc1ccc(Cl)cc1 + O (water): esterification with methanol | -22 | -16
O=C(O)Cc1ccc(S)cc1 ⇌ Cc1ccc(S)cc1 + O=C=O (carbon dioxide): loss of carbon dioxide | -34 | -81
O=C(O)Cc1ccc(S)cc1 + CN (methylamine) ⇌ CNC(=O)Cc1ccc(S)cc1 + O (water): condensation of the acid with methylamine | -34 | -32
O=C(O)Cc1ccc(S)cc1 + O[N+](=O)[O-] (nitric acid) ⇌ O=C(O)Cc1ccc(S)cc1[N+](=O)[O-] + O (water): nitration of the aromatic ring with nitric acid | -120 | -111
O=C(O)Cc1ccc(S)cc1 + ClCl (chlorine) ⇌ O=C(O)Cc1ccc(S)c(Cl)c1 + Cl (hydrogen chloride): chlorination of the aromatic ring | -122 | -118
O=C(O)Cc1ccc(S)cc1 + C (methane) ⇌ CC(=O)O (acetic acid) + Cc1ccc(S)cc1: exchange of groups with methane | 4 | -10
O=C(O)Cc1ccc(S)cc1 + C (methane) ⇌ CCc1ccc(S)cc1 + O=CO (formic acid): exchange of groups with methane | 35 | 26
O=C(O)Cc1ccc(S)cc1 + O[N+](=O)[O-] (nitric acid) ⇌ O=C(O)Cc1ccc(S)c([N+](=O)[O-])c1 + O (water): nitration of the aromatic ring with nitric acid | -113 | -104
O=C(O)Cc1ccc(S)cc1 + CO (methanol) ⇌ COC(=O)Cc1ccc(S)cc1 + O (water): esterification with methanol | -22 | -16
O=C(O)c1ccc(C(=O)O)cc1 + CO (methanol) ⇌ COC(=O)c1ccc(C(=O)O)cc1 + O (water): esterification with methanol | -22 | -18
O=C(O)c1ccc(C(=O)O)cc1 + C (methane) ⇌ Cc1ccc(C(=O)O)cc1 + O=CO (formic acid): exchange of groups with methane | 36 | 23
O=C(O)c1ccc(C(=O)O)cc1 + CN (methylamine) ⇌ CNC(=O)c1ccc(C(=O)O)cc1 + O (water): condensation of the acid with methylamine | -25 | -25
O=C(O)c1ccc(C(=O)O)cc1 ⇌ O=C(O)c1ccccc1 (benzoic acid) + O=C=O (carbon dioxide): loss of carbon dioxide | -21 | -67
O=C(O)c1ccc(C(=O)O)cc1 + ClCl (chlorine) ⇌ O=C(O)c1ccc(C(=O)O)c(Cl)c1 + Cl (hydrogen chloride): chlorination of the aromatic ring | -97 | -97
O=C(O)c1ccc(C(=O)O)cc1 + O[N+](=O)[O-] (nitric acid) ⇌ O=C(O)c1ccc(C(=O)O)c([N+](=O)[O-])c1 + O (water): nitration of the aromatic ring with nitric acid | -90 | -85
O=C(O)c1ccc(OS(=O)(=O)O)cc1 + CN (methylamine) ⇌ CNC(=O)c1ccc(OS(=O)(=O)O)cc1 + O (water): condensation of the acid with methylamine | -24 | -21
O=C(O)c1ccc(OS(=O)(=O)O)cc1 + O[N+](=O)[O-] (nitric acid) ⇌ O=C(O)c1ccc(OS(=O)(=O)O)c([N+](=O)[O-])c1 + O (water): nitration of the aromatic ring with nitric acid | -109 | -99
O=C(O)c1ccc(OS(=O)(=O)O)cc1 ⇌ O=S(=O)(O)Oc1ccccc1 (sulfooxybenzene) + O=C=O (carbon dioxide): loss of carbon dioxide | -20 | -65
O=C(O)c1ccc(OS(=O)(=O)O)cc1 + O[N+](=O)[O-] (nitric acid) ⇌ O=C(O)c1ccc(OS(=O)(=O)O)cc1[N+](=O)[O-] + O (water): nitration of the aromatic ring with nitric acid | -84 | -76
O=C(O)c1ccc(OS(=O)(=O)O)cc1 + O (water) ⇌ O=C(O)c1ccc(O)cc1 + O=S(=O)(O)O: hydrolysis of the sulfonate or sulfate | -11 | -15
O=C(O)c1ccc(OS(=O)(=O)O)cc1 + ClCl (chlorine) ⇌ O=C(O)c1ccc(OS(=O)(=O)O)c(Cl)c1 + Cl (hydrogen chloride): chlorination of the aromatic ring | -114 | -111
O=C(O)c1ccc(OS(=O)(=O)O)cc1 + CO (methanol) ⇌ COC(=O)c1ccc(OS(=O)(=O)O)cc1 + O (water): esterification with methanol | -22 | -16
O=C(O)c1ccc(OS(=O)(=O)O)cc1 + C (methane) ⇌ Cc1ccc(OS(=O)(=O)O)cc1 + O=CO (formic acid): exchange of groups with methane | 38 | 26
O=C(OO)c1ccc(Cc2ccccc2)cc1 + C (methane) ⇌ Cc1ccc(C(=O)OO)cc1 + Cc1ccccc1 (toluene): exchange of groups with methane | 10 | -6
O=C(OO)c1ccc(Cc2ccccc2)cc1 + ClCl (chlorine) ⇌ O=C(OO)c1ccc(Cc2ccccc2)cc1Cl + Cl (hydrogen chloride): chlorination of the aromatic ring | -102 | -98
O=C(OO)c1ccc(Cc2ccccc2)cc1 + CSC (dimethyl sulfide) ⇌ O=C(O)c1ccc(Cc2ccccc2)cc1 + CS(C)=O (dimethyl sulfoxide): oxidation of dimethyl sulfide by the hydroperoxide | -201 | -201
O=C(OO)c1ccc(Cc2ccccc2)cc1 + O[N+](=O)[O-] (nitric acid) ⇌ O=C(OO)c1ccc(Cc2ccccc2[N+](=O)[O-])cc1 + O (water): nitration of the aromatic ring with nitric acid | -118 | -109
O=C(OO)c1ccc(Cc2ccccc2)cc1 + C (methane) ⇌ Cc1ccc(Cc2ccccc2)cc1 + O=COO (performic acid): exchange of groups with methane | 47 | 34
O=C(OO)c1ccc(Cc2ccccc2)cc1 + ClCl (chlorine) ⇌ O=C(OO)c1ccc(Cc2ccccc2)c(Cl)c1 + Cl (hydrogen chloride): chlorination of the aromatic ring | -120 | -116
O=C(OO)c1ccc(Cc2ccccc2)cc1 + [H][H] (hydrogen) ⇌ O=C(O)c1ccc(Cc2ccccc2)cc1 + O (water): reduction of the hydroperoxide with hydrogen | -329 | -339
O=C(OO)c1ccc(Cc2ccccc2)cc1 + O[N+](=O)[O-] (nitric acid) ⇌ O=C(OO)c1ccc(Cc2ccccc2)c([N+](=O)[O-])c1 + O (water): nitration of the aromatic ring with nitric acid | -110 | -102
O=Cc1ccc(Br)cc1 + OO (hydrogen peroxide) ⇌ O=C(O)c1ccc(Br)cc1 + O (water): oxidation of the C(=O)-H group with hydrogen peroxide | -365 | -360
O=Cc1ccc(Br)cc1 + CO (methanol) ⇌ COC(O)c1ccc(Br)cc1: addition of methanol to the carbonyl group | -36 | 17
O=Cc1ccc(Br)cc1 + C (methane) ⇌ C=O (formaldehyde) + Cc1ccc(Br)cc1: exchange of groups with methane | 50 | 42
O=Cc1ccc(Br)cc1 + NO (hydroxylamine) ⇌ ON=Cc1ccc(Br)cc1 + O (water): oxime formation | -53 | -48
O=Cc1ccc(Br)cc1 + O[N+](=O)[O-] (nitric acid) ⇌ O=Cc1ccc(Br)c([N+](=O)[O-])c1 + O (water): nitration of the aromatic ring with nitric acid | -92 | -87
O=Cc1ccc(Br)cc1 + O (water) ⇌ OC(O)c1ccc(Br)cc1: hydration of the carbonyl group | -15 | 32
O=Cc1ccc(Br)cc1 + C#N (hydrogen cyanide) ⇌ N#CC(O)c1ccc(Br)cc1: addition of hydrogen cyanide to the carbonyl group | -32 | 13
O=Cc1ccc(Br)cc1 + Cl (hydrogen chloride) ⇌ O=Cc1ccc(Cl)cc1 + Br (hydrogen bromide): exchange of bromine for chlorine | 4 | 4
O=NOc1ccc(-c2ccccc2)cc1 + ClCl (chlorine) ⇌ O=NOc1ccc(-c2ccccc2)c(Cl)c1 + Cl (hydrogen chloride): chlorination of the aromatic ring | -113 | -111
O=NOc1ccc(-c2ccccc2)cc1 + ClCl (chlorine) ⇌ O=NOc1ccc(-c2cccc(Cl)c2)cc1 + Cl (hydrogen chloride): chlorination of the aromatic ring | -123 | -120
O=NOc1ccc(-c2ccccc2)cc1 + O[N+](=O)[O-] (nitric acid) ⇌ O=NOc1ccc(-c2ccccc2)cc1[N+](=O)[O-] + O (water): nitration of the aromatic ring with nitric acid | -105 | -99
O=NOc1ccc(-c2ccccc2)cc1 + O[N+](=O)[O-] (nitric acid) ⇌ O=NOc1ccc(-c2ccc([N+](=O)[O-])cc2)cc1 + O (water): nitration of the aromatic ring with nitric acid | -128 | -121
O=NOc1ccc(-c2ccccc2)cc1 + O (water) ⇌ Oc1ccc(-c2ccccc2)cc1 + O=NO: hydrolysis of the nitrite | 6 | 2
O=NOc1ccc(CO)cc1 + O (water) ⇌ OCc1ccc(O)cc1 + O=NO: hydrolysis of the nitrite | 5 | 1
O=NOc1ccc(CO)cc1 + ClCl (chlorine) ⇌ O=NOc1ccc(CO)cc1Cl + Cl (hydrogen chloride): chlorination of the aromatic ring | -114 | -112
O=NOc1ccc(CO)cc1 ⇌ O=Cc1ccc(ON=O)cc1 + [H][H] (hydrogen): loss of hydrogen from the alcohol | 57 | 23
O=NOc1ccc(CO)cc1 + ClCl (chlorine) ⇌ O=NOc1ccc(CO)c(Cl)c1 + Cl (hydrogen chloride): chlorination of the aromatic ring | -122 | -118
O=NOc1ccc(CO)cc1 + O[N+](=O)[O-] (nitric acid) ⇌ O=NOc1ccc(CO)cc1[N+](=O)[O-] + O (water): nitration of the aromatic ring with nitric acid | -103 | -98
O=NOc1ccc(CO)cc1 + O[N+](=O)[O-] (nitric acid) ⇌ O=NOc1ccc(CO)c([N+](=O)[O-])c1 + O (water): nitration of the aromatic ring with nitric acid | -119 | -110
O=NOc1ccc(CO)cc1 + ClCl (chlorine) ⇌ O=NOc1ccc(C(O)Cl)cc1 + Cl (hydrogen chloride): chlorination of a saturated carbon | -138 | -134
O=NOc1ccc(CO)cc1 + C (methane) ⇌ CO (methanol) + Cc1ccc(ON=O)cc1: exchange of groups with methane | 19 | 9